Deprotonation enthalpies of CC#CC(C)=O (computed, gas phase, 298.15 K, ±0.4 kcal/mol)

ion formed       atom  deprotonation enthalpy (kcal/mol)
[CH2-]C(=O)C#CC  C     363.5